Isomers, calculated (gas phase, 298.15 K, ±0.3 kcal/mol)

**C12H14N2O4**

isomer,enthalpy above the lowest of these (kcal/mol)
CC(=O)O/C=C/N(C)Cc1ccc([N+](=O)[O-])cc1,0.0
CC(=O)O/C=C\N(C)Cc1ccc([N+](=O)[O-])cc1,0.5

**C6H8O2S**

isomer,enthalpy above the lowest of these (kcal/mol)
CSC=C=CCC(=O)O,0.0
C#CCCS(=O)(=O)C=C,39.3